Computed bond lengths and angles (gas phase, atoms numbered as in the SMILES, hydrogens last)

CN(C)CC(=O)/C=C/CC(C)(C)C

| bond | length (Å) |
| --- | --- |
| C1-N2 | 1.452 |
| N2-C3 | 1.454 |
| N2-C4 | 1.455 |
| C4-C5 | 1.524 |
| C5=O6 | 1.218 |
| C5-C7 | 1.473 |
| C7=C8 | 1.338 |
| C8-C9 | 1.491 |
| C9-C10 | 1.543 |
| C10-C11 | 1.528 |
| C10-C12 | 1.526 |
| C10-C13 | 1.526 |

| angle | value (degrees) |
| --- | --- |
| C1-N2-C3 | 110.3 |
| C1-N2-C4 | 109.8 |
| C3-N2-C4 | 110.5 |
| N2-C4-C5 | 113.5 |
| C4-C5-O6 | 119.6 |
| C4-C5-C7 | 120.1 |
| O6-C5-C7 | 120.3 |
| C5-C7-C8 | 124.0 |
| C7-C8-C9 | 124.6 |
| C8-C9-C10 | 113.7 |
| C9-C10-C11 | 110.5 |
| C9-C10-C12 | 110.0 |
| C9-C10-C13 | 107.9 |
| C11-C10-C12 | 109.5 |

Nc1ccc(CSSCc2ccco2)cc1

| bond | length (Å) |
| --- | --- |
| N1-C2 | 1.395 |
| C2:C3 | 1.395 |
| C3:C4 | 1.390 |
| C4:C5 | 1.392 |
| C5-C6 | 1.493 |
| C6-S7 | 1.832 |
| S7-S8 | 2.023 |
| S8-C9 | 1.838 |
| C9-C10 | 1.472 |
| C10:C11 | 1.358 |
| C11:C12 | 1.432 |
| C12:C13 | 1.354 |
| C13:O14 | 1.359 |
| C5:C15 | 1.396 |
| C15:C16 | 1.386 |
| C16:C2 | 1.399 |
| O14:C10 | 1.363 |

| angle | value (degrees) |
| --- | --- |
| N1-C2-C3 | 120.8 |
| N1-C2-C16 | 120.5 |
| C3-C2-C16 | 118.6 |
| C2-C3-C4 | 120.5 |
| C3-C4-C5 | 121.2 |
| C4-C5-C6 | 120.7 |
| C4-C5-C15 | 118.1 |
| C6-C5-C15 | 121.0 |
| C5-C6-S7 | 112.9 |
| C6-S7-S8 | 103.3 |
| S7-S8-C9 | 104.3 |
| S8-C9-C10 | 114.1 |
| C9-C10-C11 | 132.4 |
| C9-C10-O14 | 117.4 |